Computed vibrations (gas phase, harmonic)

c1cc2c(c(CCCC3CCCC3)n1)CCCC2, C17H25N:

Harmonic vibrations (cm^-1): 14, 24, 34, 53, 84, 106, 110, 130, 191, 211, 243, 279, 300, 310, 356, 380, 423, 438, 452, 457, 508, 537, 561, 574, 612, 628, 675, 753, 781, 795, 821, 832, 840, 852, 870, 877, 894, 898, 914, 927, 941, 953, 979, 983, 1000, 1011, 1027, 1047, 1054, 1073, 1090, 1097, 1108, 1121, 1134, 1158, 1164, 1186, 1201, 1210, 1219, 1232, 1248, 1255, 1277, 1282, 1284, 1293, 1298, 1307, 1312, 1321, 1328, 1344, 1348, 1354, 1362, 1374, 1376, 1384, 1388, 1395, 1410, 1452, 1476, 1483, 1487, 1492, 1494, 1497, 1498, 1500, 1504, 1505, 1508, 1523, 1612, 1633, 2995, 3001, 3015, 3018, 3019, 3025, 3030, 3032, 3038, 3040, 3041, 3056, 3057, 3075, 3085, 3085, 3087, 3088, 3089, 3090, 3099, 3109, 3112, 3166, 3185
Zero-point energy: 10.599 eV
Entropy at 298.15 K (vibrations below 60 cm^-1 counted as 60): 547.6 J/(mol K)
Rotational constants (GHz): 0.648, 0.222, 0.205

COc1c(OCCC#N)c(NN)nn1C#N, C8H10N6O2:

Harmonic vibrations (cm^-1): 37, 46, 54, 60, 97, 106, 124, 131, 162, 193, 209, 212, 242, 261, 299, 311, 368, 391, 403, 440, 466, 475, 538, 567, 616, 644, 672, 716, 769, 826, 852, 875, 954, 1015, 1020, 1033, 1080, 1108, 1149, 1174, 1202, 1228, 1236, 1246, 1280, 1323, 1357, 1368, 1405, 1423, 1457, 1468, 1492, 1502, 1506, 1530, 1548, 1601, 1696, 1704, 2301, 2307, 3035, 3065, 3074, 3090, 3128, 3154, 3192, 3458, 3556, 3577
Zero-point energy: 5.344 eV
Entropy at 298.15 K (vibrations below 60 cm^-1 counted as 60): 544.5 J/(mol K)
Rotational constants (GHz): 0.723, 0.389, 0.260

CC[C@H]([C@H]1NCCO1)[C@@](C)(CC(=O)O)CN(C)C, C13H26N2O3:

Harmonic vibrations (cm^-1): 23, 71, 75, 91, 109, 115, 123, 149, 156, 176, 197, 204, 214, 239, 252, 254, 262, 271, 287, 307, 317, 368, 383, 413, 436, 465, 491, 498, 522, 610, 636, 664, 709, 723, 795, 811, 867, 877, 882, 897, 919, 929, 936, 953, 968, 987, 1000, 1020, 1036, 1054, 1060, 1066, 1071, 1078, 1110, 1126, 1136, 1141, 1156, 1171, 1192, 1195, 1211, 1240, 1249, 1258, 1271, 1296, 1300, 1326, 1330, 1341, 1347, 1352, 1363, 1382, 1388, 1398, 1408, 1417, 1427, 1434, 1447, 1468, 1475, 1490, 1498, 1498, 1502, 1504, 1505, 1506, 1510, 1512, 1518, 1521, 1522, 1528, 1540, 1801, 2930, 2984, 2984, 2994, 3018, 3025, 3029, 3034, 3036, 3046, 3050, 3058, 3072, 3091, 3094, 3099, 3100, 3108, 3108, 3128, 3133, 3139, 3152, 3158, 3166, 3496
Zero-point energy: 10.759 eV
Entropy at 298.15 K (vibrations below 60 cm^-1 counted as 60): 584.0 J/(mol K)
Rotational constants (GHz): 0.595, 0.347, 0.295